Conformers, computed (isolated molecules, atoms numbered as in the SMILES, hydrogens last, ±0.4 kJ/mol)

C=C[C@@H](O/C=C/[S@@](C)=O)c1ccc([N+](=O)[O-])cc1

conformer: shape | energy above the lowest (kJ/mol)
1: C1-C2-C3-O4 -132°; C2-C3-O4-C5 -163°; C3-O4-C5-C6 -4°; C5-C6-S7-C8 -119°; C2-C3-C10-C11 91° | 0.00
2: C1-C2-C3-O4 124°; C2-C3-O4-C5 -167°; C3-O4-C5-C6 -3°; C5-C6-S7-C8 128°; C2-C3-C10-C11 -86° | 0.68
3: C1-C2-C3-O4 -6°; C2-C3-O4-C5 -80°; C3-O4-C5-C6 5°; C5-C6-S7-C8 -116°; C2-C3-C10-C11 -68° | 4.19
4: C1-C2-C3-O4 -5°; C2-C3-O4-C5 -81°; C3-O4-C5-C6 6°; C5-C6-S7-C8 -117°; C2-C3-C10-C11 -51° | 4.64
5: C1-C2-C3-O4 122°; C2-C3-O4-C5 -171°; C3-O4-C5-C6 -179°; C5-C6-S7-C8 -118°; C2-C3-C10-C11 96° | 4.83

C=C[C@@H](O/C=C/[S@](C)=O)c1ccc([N+](=O)[O-])cc1

1: C1-C2-C3-O4 125°; C2-C3-O4-C5 -169°; C3-O4-C5-C6 -1°; C5-C6-S7-C8 117°; C2-C3-C10-C11 89° | 0.00
2: C1-C2-C3-O4 0°; C2-C3-O4-C5 -169°; C3-O4-C5-C6 -2°; C5-C6-S7-C8 116°; C2-C3-C10-C11 91° | 0.22
3: C1-C2-C3-O4 118°; C2-C3-O4-C5 -69°; C3-O4-C5-C6 179°; C5-C6-S7-C8 117°; C2-C3-C10-C11 65° | 4.30
4: C1-C2-C3-O4 0°; C2-C3-O4-C5 -167°; C3-O4-C5-C6 -169°; C5-C6-S7-C8 117°; C2-C3-C10-C11 -64° | 5.28
5: C1-C2-C3-O4 -5°; C2-C3-O4-C5 -81°; C3-O4-C5-C6 5°; C5-C6-S7-C8 116°; C2-C3-C10-C11 83° | 5.51

C=C[C@@H](O/C=C\[S@@](C)=O)c1ccc([N+](=O)[O-])cc1

1: C1-C2-C3-O4 -128°; C2-C3-O4-C5 -166°; C3-O4-C5-C6 -156°; C5-C6-S7-C8 -69°; C2-C3-C10-C11 90° | 0.00
2: C1-C2-C3-O4 -11°; C2-C3-O4-C5 -74°; C3-O4-C5-C6 160°; C5-C6-S7-C8 -178°; C2-C3-C10-C11 105° | 1.46
3: C1-C2-C3-O4 123°; C2-C3-O4-C5 -65°; C3-O4-C5-C6 163°; C5-C6-S7-C8 83°; C2-C3-C10-C11 82° | 2.53
4: C1-C2-C3-O4 -7°; C2-C3-O4-C5 -76°; C3-O4-C5-C6 162°; C5-C6-S7-C8 80°; C2-C3-C10-C11 110° | 3.23
5: C1-C2-C3-O4 1°; C2-C3-O4-C5 -166°; C3-O4-C5-C6 -171°; C5-C6-S7-C8 81°; C2-C3-C10-C11 118° | 5.02

NS(=O)(=O)[C@@]12NCC[C@@H]1[C@@H]1[C@@H](/C=N\O)CCS[C@@H]1N2

1: H20-N1-S2-O3 -128°; N1-S2-C5-N6 -180°; C10-C11-C12-N13 59°; C12-N13-O14-H31 179°; C9 on C10 equatorial; C12 on C11 equatorial; N19 on C18 axial | 0.00
2: H20-N1-S2-O3 -4°; N1-S2-C5-N6 -62°; C10-C11-C12-N13 58°; C12-N13-O14-H31 179°; C9 on C10 equatorial; C12 on C11 equatorial; N19 on C18 axial | 3.20
3: H20-N1-S2-O3 130°; N1-S2-C5-N6 -176°; C10-C11-C12-N13 -161°; C12-N13-O14-H31 177° | 4.39
4: H20-N1-S2-O3 -170°; N1-S2-C5-N6 66°; C10-C11-C12-N13 -117°; C12-N13-O14-H31 -179° | 4.46
5: H20-N1-S2-O3 -125°; N1-S2-C5-N6 73°; C10-C11-C12-N13 -132°; C12-N13-O14-H31 -180° | 6.92

NS(=O)(=O)[C@@]12NCC[C@@H]1[C@@H]1[C@H](/C=N\O)CCS[C@@H]1N2

1: H20-N1-S2-O3 128°; N1-S2-C5-N6 62°; C10-C11-C12-N13 152°; C12-N13-O14-H31 -179°; C9 on C10 equatorial; C12 on C11 axial; N19 on C18 axial | 0.00
2: H20-N1-S2-O3 -98°; N1-S2-C5-N6 63°; C10-C11-C12-N13 68°; C12-N13-O14-H31 178° | 6.73
3: H20-N1-S2-O3 -155°; N1-S2-C5-N6 -45°; C10-C11-C12-N13 68°; C12-N13-O14-H31 178° | 10.82
4: H20-N1-S2-O3 -10°; N1-S2-C5-N6 52°; C10-C11-C12-N13 75°; C12-N13-O14-H31 179°; C9 on C10 axial; C12 on C11 equatorial; N19 on C18 equatorial; hydrogen bond N19-H···O3 2.27 Å | 11.49
5: H20-N1-S2-O3 -11°; N1-S2-C5-N6 53°; C10-C11-C12-N13 147°; C12-N13-O14-H31 -178°; C9 on C10 axial; C12 on C11 equatorial; N19 on C18 equatorial; hydrogen bond N19-H···O3 2.28 Å | 13.77

NS(=O)(=O)[C@@]12NCC[C@@H]1[C@@H]1[C@H](/C=N\O)CCS[C@H]1N2

1: H20-N1-S2-O3 109°; N1-S2-C5-N6 54°; C10-C11-C12-N13 152°; C12-N13-O14-H31 -178°; C9 on C10 equatorial; C12 on C11 axial; N19 on C18 equatorial; hydrogen bond N19-H···O3 2.28 Å | 0.00
2: H20-N1-S2-O3 38°; N1-S2-C5-N6 178°; C10-C11-C12-N13 105°; C12-N13-O14-H31 177° | 4.23
3: H20-N1-S2-O3 -57°; N1-S2-C5-N6 61°; C10-C11-C12-N13 116°; C12-N13-O14-H31 179°; C9 on C10 equatorial; C12 on C11 axial; N19 on C18 equatorial | 4.72
4: H20-N1-S2-O3 132°; N1-S2-C5-N6 -64°; C10-C11-C12-N13 131°; C12-N13-O14-H31 180°; C9 on C10 equatorial; C12 on C11 axial; N19 on C18 equatorial | 9.33
5: H20-N1-S2-O3 -53°; N1-S2-C5-N6 75°; C10-C11-C12-N13 87°; C12-N13-O14-H31 177°; hydrogen bond N6-H···O4 2.27 Å | 11.05